Tautomers, calculated (isolated molecules, 298.15 K, from a machine-learned potential, ±0.3 kcal/mol)

{"tautomer_a": "CC(=O)NCC(=N)[SiH3]", "tautomer_b": "C=C(O)NCC(=N)[SiH3]", "delta_h_a_to_b_kcal_per_mol": 26.2, "delta_g_a_to_b_kcal_per_mol": 26.9}
{"tautomer_a": "CC(=O)NCC(=N)[SiH3]", "tautomer_b": "CC(O)=NCC(=N)[SiH3]", "delta_h_a_to_b_kcal_per_mol": 12.8, "delta_g_a_to_b_kcal_per_mol": 14.4}
{"tautomer_a": "CC(=O)NCC=N", "tautomer_b": "C=C(O)NC=CN", "delta_h_a_to_b_kcal_per_mol": 25.2, "delta_g_a_to_b_kcal_per_mol": 25.8}
{"tautomer_a": "CC(=O)NCC=N", "tautomer_b": "CC(=O)NC=CN", "delta_h_a_to_b_kcal_per_mol": 0.6, "delta_g_a_to_b_kcal_per_mol": 1.4}
{"tautomer_a": "CC(=O)NCC=N", "tautomer_b": "CC(O)=NCC=N", "delta_h_a_to_b_kcal_per_mol": 13.5, "delta_g_a_to_b_kcal_per_mol": 14.9}
{"tautomer_a": "CC(=O)NCC=N", "tautomer_b": "CC(O)=NC=CN", "delta_h_a_to_b_kcal_per_mol": 10.3, "delta_g_a_to_b_kcal_per_mol": 10.7}